## Enthalpies of isomers, computed (gas phase, 298.15 K)

### C11H11NO2 (±0.01 eV)

isomer,relative enthalpy (eV)
C#CC/C(=N\O)c1ccc(OC)cc1,0.000
C#CC/C(=N/O)c1ccc(OC)cc1,0.082

### C6H11ClO (±0.008 eV)

isomer,relative enthalpy (eV)
CC(C)[C@@H](O)/C=C/Cl,0.000
CC(C)[C@@H](O)/C=C\Cl,0.002

### C13H31N4O2P (±0.013 eV)

isomer,relative enthalpy (eV)
C[C@@H](N(C)[C@@]1(NCCN)NCCCO1)[P@](C)CCCO,0.000
C[C@@H](N(C)[C@]1(NCCN)NCCCO1)[P@](C)CCCO,0.042
C[C@@H](N(C)[C@]1(NCCN)NCCCO1)[P@@](C)CCCO,0.122
C[C@@H](N(C)[C@@]1(NCCN)NCCCO1)[P@@](C)CCCO,0.211

### C6H7F3O (±0.009 eV)

isomer,relative enthalpy (eV)
C=C[C@@H]1C[C@H]1OC(F)(F)F,0.000
C=C[C@@H]1C[C@@H]1OC(F)(F)F,0.018

### C6H16OSi2 (±0.008 eV)

isomer,relative enthalpy (eV)
C[Si](C)(C)/C=C(\O)C[SiH3],0.000
C[Si](C)(C)/C=C(/O)C[SiH3],0.002

### C5H12FNSi (±0.016 eV)

isomer,relative enthalpy (eV)
C[Si](C)(C)[C@@H]1N[C@@H]1F,0.000
CN(/C=C/CF)C[SiH3],1.335
C[Si](C)(C)[C@@H]1C[N@]1F,1.747

### C15H21BrN2 (±0.012 eV)

isomer,relative enthalpy (eV)
CN(C)[C@@H]1C[C@@H]2Nc3ccccc3[C@@H]2CC[C@H]1Br,0.000
CN(C)[C@@H]1C[C@@H]2Nc3ccccc3[C@@H]2CC[C@@H]1Br,0.016
CN(C)[C@@H]1C[C@@H]2Nc3ccccc3[C@H]2CC[C@@H]1Br,0.061
CN(C)[C@@H]1C[C@@H]2Nc3ccccc3[C@H]2CC[C@H]1Br,0.061

### C7H9NO2 (±0.009 eV)

isomer,relative enthalpy (eV)
C(=C/[C@@H]1CO1)/C=N/[C@@H]1CO1,0.000
C(/C=C/[C@@H]1CO1)=N/[C@@H]1CO1,0.087
C(/C=C/[C@@H]1CO1)=N/[C@H]1CO1,0.087
C(=C/[C@@H]1CO1)/C=N\[C@@H]1CO1,0.252